**Conformers of NC(=O)[C@@]12CC[C@@H](C#Cc3nnno3)C[C@H]1NNC2, calculated (gas phase, atoms numbered as in the SMILES, hydrogens last, machine-learned potential, ±0.1 kcal/mol)**

conformer	shape	energy above the lowest (kcal/mol)
1	H20-N1-C2-O3 166°; N1-C2-C4-C5 170°; C2 on C4 axial; C19 on C4 equatorial; C8 on C7 equatorial; N17 on C16 equatorial	0.00
2	H20-N1-C2-O3 -10°; N1-C2-C4-C5 52°; C2 on C4 axial; C19 on C4 equatorial; C8 on C7 equatorial; N17 on C16 equatorial; hydrogen bond N17-H···O3 2.25 Å	2.47
3	H20-N1-C2-O3 175°; N1-C2-C4-C5 -160°; C2 on C4 axial; C19 on C4 equatorial; C8 on C7 equatorial; N17 on C16 equatorial	3.41
4	H20-N1-C2-O3 -177°; N1-C2-C4-C5 31°; C2 on C4 axial; C19 on C4 equatorial; C8 on C7 equatorial; N17 on C16 equatorial; hydrogen bond N17-H···O3 2.07 Å	6.22
5	H20-N1-C2-O3 10°; N1-C2-C4-C5 -57°; C2 on C4 axial; C19 on C4 equatorial; C8 on C7 equatorial; N17 on C16 equatorial	7.34